## Enthalpies of homolysis (computed, gas phase, 298.15 K, machine-learned potential, ±2 kJ/mol)

### C=CCCC(=O)C(O)CC#N

bond: radicals formed | enthalpy of homolysis (kJ/mol)
C-C: C=CCCC(=O)[CH]O + [CH2]C#N | 271.1
C-C: allyl radical, [CH2]C=C + [CH2]C(=O)C(O)CC#N | 290.4
C-C: C=CCC[C]=O + N#CC[CH]O | 344.1
C-H: C=CCCC(=O)[C](O)CC#N + hydrogen atom, [H] | 346.7
C-H: C=C[CH]CC(=O)C(O)CC#N + hydrogen atom, [H] | 369.2
C-C: [CH2]CC=C + N#CCC(O)[C]=O | 372.5
C-O: C=CCCC(=O)[CH]CC#N + hydroxyl radical, [OH] | 378.3
C-H: C=CC[CH]C(=O)C(O)CC#N + hydrogen atom, [H] | 384.9
C-H: C=CCCC(=O)C(O)[CH]C#N + hydrogen atom, [H] | 390.6
C-C: vinyl radical, [CH]=C + [CH2]CC(=O)C(O)CC#N | 423.7
O-H: C=CCCC(=O)C([O])CC#N + hydrogen atom, [H] | 449.0
C-H: C=[C]CCC(=O)C(O)CC#N + hydrogen atom, [H] | 454.9
C-H: [CH]=CCCC(=O)C(O)CC#N + hydrogen atom, [H] | 465.0
C-C: [CH2]C(O)C(=O)CCC=C + [C]#N | 505.1

### C=CC(N=C=O)C(C)C

C-C: C=C[CH]N=C=O + isopropyl radical, C[CH]C | 290.0
C-N: C=C[CH]C(C)C + [N]=C=O | 326.6
C-H: C=C[C](N=C=O)C(C)C + hydrogen atom, [H] | 330.7
C-C: C=CC([CH]C)N=C=O + methyl radical, [CH3] | 374.0
C-C: vinyl radical, [CH]=C + CC(C)[CH]N=C=O | 389.4
C-H: C=CC(N=C=O)[C](C)C + hydrogen atom, [H] | 409.2
C-H: [CH2]C(C)C(C=C)N=C=O + hydrogen atom, [H] | 425.0
C-H: C=[C]C(N=C=O)C(C)C + hydrogen atom, [H] | 453.0
C-H: [CH]=CC(N=C=O)C(C)C + hydrogen atom, [H] | 465.3

### COC(N)C(=O)OCCl

C-O: methoxy radical, C[O] + N[CH]C(=O)OCCl | 290.7
C-N: CO[CH]C(=O)OCCl + amino radical, [NH2] | 329.1
C-H: CO[C](N)C(=O)OCCl + hydrogen atom, [H] | 345.0
C-Cl: [CH2]OC(=O)C(N)OC + chlorine atom, [Cl] | 345.9
C-O: methyl radical, [CH3] + NC([O])C(=O)OCCl | 359.2
C-C: CO[CH]N + O=[C]OCCl | 363.5
C-O: COC(N)C([O])=O + [CH2]Cl | 364.0
C-O: COC(N)[C]=O + [O]CCl | 399.3
C-H: [CH2]OC(N)C(=O)OCCl + hydrogen atom, [H] | 406.8
C-H: COC(N)C(=O)O[CH]Cl + hydrogen atom, [H] | 413.5
N-H: COC([NH])C(=O)OCCl + hydrogen atom, [H] | 440.7